# Bond dissociation enthalpies, calculated (isolated molecules, 298.15 K, some bonds left out, machine-learned potential, ±1.9 kJ/mol)

## CCCC#CCN

bond: radicals formed; bond dissociation enthalpy (kJ/mol)
C-C: [CH2]CC + [C]#CCN; 519.3
C-C: [C]#CCCC + [CH2]N; 485.9
C-H: [CH2]CCC#CCN + [H] (hydrogen atom); 425.1
N-H: CCCC#CC[NH] + [H] (hydrogen atom); 422.5
C-H: C[CH]CC#CCN + [H] (hydrogen atom); 417.6
C-C: [CH3] (methyl radical) + [CH2]CC#CCN; 379.1
C-H: CC[CH]C#CCN + [H] (hydrogen atom); 372.2
C-H: CCCC#C[CH]N + [H] (hydrogen atom); 342.9
C-C: [CH2]C (ethyl radical) + [CH2]C#CCN; 325.1
C-N: [CH2]C#CCCC + [NH2] (amino radical); 306.9

## C#CC(O)CCOC

C-H: [C]#CC(O)CCOC + [H] (hydrogen atom); 553.7
C-C: [C]#C + COCC[CH]O; 494.0
O-H: C#CC([O])CCOC + [H] (hydrogen atom); 451.8
C-H: C#CC(O)[CH]COC + [H] (hydrogen atom); 425.6
C-H: C#CC(O)CCO[CH2] + [H] (hydrogen atom); 409.5
C-H: C#CC(O)C[CH]OC + [H] (hydrogen atom); 403.0
C-C: C#CC([CH2])O + [CH2]OC; 377.8
C-O: C#CC(O)C[CH2] + C[O] (methoxy radical); 367.0
C-O: C#CC(O)CC[O] + [CH3] (methyl radical); 355.5
C-O: C#C[CH]CCOC + [OH] (hydroxyl radical); 353.1
C-H: C#C[C](O)CCOC + [H] (hydrogen atom); 348.2
C-C: C#C[CH]O + [CH2]COC; 325.4

## N#CCNC(=O)COO

N-H: N#CC[N]C(=O)COO + [H] (hydrogen atom); 462.0
C-C: [C]#N + [CH2]NC(=O)COO; 460.0
C-N: N#CC[NH] + O=[C]COO; 409.9
O-H: N#CCNC(=O)CO[O] + [H] (hydrogen atom); 370.8
C-N: [CH2]C#N + [NH]C(=O)COO; 362.1
C-H: N#C[CH]NC(=O)COO + [H] (hydrogen atom); 354.7
C-O: [CH2]C(=O)NCC#N + [O]O; 279.9
O-O: N#CCNC(=O)C[O] + [OH] (hydroxyl radical); 184.3

## CN1CCN(N)CC1

C-H: CN1C[CH]N(N)CC1 + [H] (hydrogen atom); 393.1
C-H: CN1[CH]CN(N)CC1 + [H] (hydrogen atom); 390.4
C-H: [CH2]N1CCN(N)CC1 + [H] (hydrogen atom); 389.2
N-H: CN1CCN([NH])CC1 + [H] (hydrogen atom); 341.6
C-N: [CH3] (methyl radical) + NN1CC[N]CC1; 338.8
N-N: CN1CC[N]CC1 + [NH2] (amino radical); 269.2

## COOCC=CCF

C-H: COOCC=[C]CF + [H] (hydrogen atom); 462.7
C-H: COOC[C]=CCF + [H] (hydrogen atom); 461.5
C-C: [CH]=CCOOC + [CH2]F; 430.4
C-F: [CH2]C=CCOOC + [F] (fluorine atom); 406.1
C-H: COOCC=C[CH]F + [H] (hydrogen atom); 352.2
C-O: [CH3] (methyl radical) + [O]OCC=CCF; 282.2
C-O: CO[O] + [CH2]C=CCF; 225.0
O-O: C[O] (methoxy radical) + [O]CC=CCF; 159.8

## Nc1cccc(C=O)n1

C-H: Nc1cc[c]c(C=O)n1 + [H] (hydrogen atom); 486.6
C-H: Nc1[c]ccc(C=O)n1 + [H] (hydrogen atom); 474.0
C-H: Nc1c[c]cc(C=O)n1 + [H] (hydrogen atom); 469.9
C-N: [NH2] (amino radical) + O=Cc1ccc[c]n1; 443.3
N-H: [NH]c1cccc(C=O)n1 + [H] (hydrogen atom); 402.0
C-C: Nc1ccc[c]n1 + [CH]=O (formyl radical); 394.7
C-H: Nc1cccc([C]=O)n1 + [H] (hydrogen atom); 389.5

## C=CN(C)CC(F)(F)F

C-F: C=CN(C)C[C](F)F + [F] (fluorine atom); 531.1
C-H: [CH]=CN(C)CC(F)(F)F + [H] (hydrogen atom); 473.0
C-H: C=[C]N(C)CC(F)(F)F + [H] (hydrogen atom); 451.0
C-N: [CH]=C (vinyl radical) + C[N]CC(F)(F)F; 402.0
C-H: [CH2]N(C=C)CC(F)(F)F + [H] (hydrogen atom); 387.8
C-H: C=CN(C)[CH]C(F)(F)F + [H] (hydrogen atom); 382.9
C-C: [CH2]N(C)C=C + F[C](F)F; 375.1
C-N: C=C[N]C + [CH2]C(F)(F)F; 297.5
C-N: C=C[N]CC(F)(F)F + [CH3] (methyl radical); 291.8

## CP(C)C1C=CC=C1

C-H: CP(C)C1[C]=CC=C1 + [H] (hydrogen atom); 484.4
C-H: CP(C)C1C=[C]C=C1 + [H] (hydrogen atom); 481.7
C-H: [CH2]P(C)C1C=CC=C1 + [H] (hydrogen atom); 406.0
C-H: CP(C)[C]1C=CC=C1 + [H] (hydrogen atom); 332.5
C-P: C[P]C + [CH]1C=CC=C1; 236.3